Geometry (computed, isolated molecules, Å, at the energy minimum):

21
C7H11NO2
H 1.008 1.519 0.920
C -1.845 -2.083 -3.532
H -0.438 -1.230 1.117
H 2.702 2.245 2.305
C -1.071 -0.984 -2.849
H -1.378 -2.291 -4.490
C 0.628 0.640 1.422
H -1.896 -2.996 -2.943
N -0.891 -1.152 -1.501
C 0.788 0.471 2.744
H 0.118 0.643 -1.267
O 1.405 1.301 3.614
C -0.058 -0.347 0.612
H -2.857 -1.729 -3.721
H 2.406 3.023 3.878
C 1.948 2.483 3.057
H -1.255 -1.981 -1.068
H 0.411 -0.406 3.252
O -0.656 -0.009 -3.444
H 1.166 3.093 2.603
C -0.235 -0.211 -0.709
SMILES: CO/C=C/C=C/NC(C)=O

21
C7H11NO2
C -0.218 1.128 2.096
H -2.847 2.078 -0.534
C -0.731 1.745 1.024
O 1.790 -2.980 -0.274
H 0.321 -0.186 -0.350
C 0.103 -0.277 2.314
C -1.884 1.874 -1.002
N 0.751 -0.989 0.081
H -0.039 1.787 2.935
H 0.571 -2.178 -2.679
C 1.336 -1.942 -0.713
H -0.904 2.815 1.023
O -1.065 1.103 -0.135
H 0.797 -2.193 1.759
H 0.047 -0.611 3.340
H 1.197 -0.549 -2.376
H -1.396 2.815 -1.259
H 2.310 -1.920 -2.600
C 1.356 -1.609 -2.184
C 0.539 -1.196 1.435
H -2.034 1.284 -1.900
SMILES: CO/C=C\C=C/NC(C)=O

20
C7H10O3
H 1.323 3.484 -3.459
C -1.511 -0.396 0.279
C -0.976 -2.930 2.832
H -1.653 -3.521 3.439
C 1.470 1.208 -1.182
H 2.280 3.606 -1.968
H -2.587 -0.416 0.246
H 1.221 -0.233 0.287
O -2.965 -1.984 1.859
C -1.768 -2.038 1.928
C 0.713 0.418 -0.408
H 2.672 2.363 -3.182
H -1.229 1.062 -1.154
O -0.931 -1.276 1.174
H -0.330 -2.327 3.465
H -0.341 -3.582 2.235
O 0.929 2.039 -2.106
C 1.864 2.920 -2.706
C -0.733 0.395 -0.464
H 2.552 1.207 -1.117
SMILES: CO/C=C\C=C/OC(C)=O

20
C7H10O3
H -1.366 0.430 4.317
C 0.247 0.440 -1.642
H -0.337 1.218 -2.112
H -3.085 0.895 4.354
O -2.843 1.833 1.980
H 3.592 -2.300 -2.246
O -1.249 0.252 1.728
H -1.658 1.450 0.073
H 2.809 -1.677 -3.713
H -2.582 -0.702 3.745
H 0.535 -0.719 0.182
H 3.808 -0.598 -2.707
O 1.981 -1.138 -1.889
C -0.052 0.065 -0.276
C 3.111 -1.436 -2.691
C 1.215 -0.127 -2.373
C -2.324 0.353 3.807
H 1.418 0.179 -3.393
C -1.018 0.659 0.428
C -2.203 0.921 2.427
SMILES: CO/C=C\C=C\OC(C)=O

25
C11H12O2
C 1.964 0.637 1.495
C -2.361 0.181 -0.426
O -4.149 0.608 -1.993
C 3.332 0.824 1.684
H 4.507 -1.803 -0.095
H 3.672 1.665 2.272
C 1.528 -0.445 0.739
H -1.643 -0.124 -1.172
C 2.441 -1.324 0.164
H -4.329 0.853 -0.010
C -3.608 0.551 -0.758
H -2.967 -0.801 -2.946
H -2.633 0.488 1.721
H 2.069 -2.154 -0.419
H -0.411 -0.187 2.408
C -0.715 -0.193 1.370
C -3.293 0.235 -3.057
H -3.874 0.343 -3.966
C -1.931 0.179 0.958
H 1.253 1.334 1.912
C 4.252 -0.047 1.118
O 0.204 -0.692 0.482
H -2.418 0.885 -3.096
C 3.799 -1.119 0.352
H 5.311 0.108 1.266
SMILES: CO/C=C/C=C\Oc1ccccc1

25
C11H12O2
O -2.819 2.615 -1.640
C 2.500 -2.942 2.238
H 0.408 -2.472 2.483
H -3.953 3.807 -2.808
C 3.639 -2.751 1.459
C -2.445 2.339 -0.365
H 4.569 -3.229 1.728
C 2.376 -1.310 -0.015
H 0.203 -1.211 -1.549
H 2.544 -3.572 3.115
H -1.362 1.174 0.966
O 0.037 -0.928 0.506
C -0.224 -0.569 -0.791
C -1.025 0.465 -1.071
C 1.303 -2.333 1.895
C -1.607 1.335 -0.073
H -3.263 4.625 -1.390
C -3.719 3.703 -1.753
H 4.451 -1.768 -0.266
H -2.867 2.977 0.403
H -1.257 0.644 -2.110
C 1.245 -1.522 0.765
H 2.333 -0.650 -0.869
C 3.570 -1.935 0.338
H -4.637 3.508 -1.197
SMILES: CO/C=C\C=C/Oc1ccccc1